Relaxed molecules, computed positions (Å). Atoms in the order of the SMILES, hydrogens last

32
C13H18S
C -2.728 -4.136 0.293
S -2.967 -2.787 -0.877
C -1.799 -1.574 -0.209
C -0.342 -1.987 -0.384
C 0.599 -0.908 0.146
C 0.349 0.435 -0.541
C 1.292 1.507 -0.057
C 2.182 2.119 -0.938
C 3.057 3.110 -0.504
C 3.054 3.505 0.828
C 2.172 2.903 1.720
C 1.299 1.914 1.280
C -1.118 0.841 -0.376
C -2.062 -0.239 -0.897
H -2.921 -3.798 1.310
H -1.727 -4.555 0.226
H -3.448 -4.909 0.036
H -2.020 -1.469 0.859
H -0.148 -2.932 0.125
H -0.157 -2.152 -1.449
H 0.453 -0.793 1.224
H 1.639 -1.209 0.000
H 0.534 0.297 -1.613
H 2.188 1.814 -1.977
H 3.739 3.569 -1.205
H 3.732 4.274 1.170
H 2.163 3.204 2.758
H 0.620 1.455 1.987
H -1.300 1.783 -0.895
H -1.322 1.021 0.684
H -3.100 0.057 -0.748
H -1.914 -0.364 -1.975

SMILES: CS[C@H]1CC[C@H](c2ccccc2)CC1

14
C5H6N2O
C -0.480 0.009 2.190
N 0.104 -0.625 1.023
C 0.227 -0.022 -0.091
C -0.187 1.387 -0.408
O 0.182 1.926 -1.425
C 0.877 -0.765 -1.238
C -0.094 -1.069 -2.290
N -0.880 -1.312 -3.100
H 0.227 -0.105 3.010
H -0.734 1.063 2.093
H -1.373 -0.552 2.457
H -0.836 1.911 0.303
H 1.294 -1.690 -0.852
H 1.669 -0.157 -1.674

SMILES: C/N=C(\C=O)CC#N